**Tautomeric equilibria, computed (gas phase, 298.15 K, machine-learned potential, ±0.5 kcal/mol)**

tautomer A: tautomer B | ΔH (A to B) (kcal/mol) | ΔG (A to B) (kcal/mol) | B at equilibrium (%)
- COC1CCOC1=O: COC1=C(O)OCC1 | 27.3 | 26.2 | <1
- CC(=O)OCNC(=O)C(N)C(C)=O: C=C(O)OCN=C(O)C(N)C(=C)O | 51.3 | 52.9 | <1
- CC(=O)OCNC(=O)C(N)C(C)=O: CC(=O)OCN=C(O)C(=N)C(C)O | 20.2 | 21.7 | <1
- CC(=O)OCNC(=O)C(N)C(C)=O: C=C(O)C(N)=C(O)NCOC(C)=O | 27.5 | 29.4 | <1
- CC(=O)OCNC(=O)C(N)C(C)=O: C=C(O)C(N)C(O)=NCOC(C)=O | 25.0 | 26.2 | <1
- NC(=O)N1CCN(F)CC1: N=C(O)N1CCN(F)CC1 | 15.8 | 15.8 | <1
- COP(=O)(CC(N)=O)OC: COP(=O)(CC(=N)O)OC | 12.8 | 13.1 | <1
- COP(=O)(CC(N)=O)OC: COP(=O)(C=C(N)O)OC | 10.4 | 11.2 | <1